**Bond strengths (calculated, isolated molecules, 298.15 K, machine-learned potential, ±0.5 kcal/mol)**

**CC(CCCl)OC(=O)CC=O**

bond: radicals formed, bond dissociation enthalpy (kcal/mol)
- C-C: [CH2]C(=O)OC(C)CCCl + [CH]=O, 77.9
- C-C: CC(CCCl)O[C]=O + [CH2]C=O, 84.0
- C-Cl: [CH2]CC(C)OC(=O)CC=O + [Cl], 85.0
- C-C: C[CH]OC(=O)CC=O + [CH2]CCl, 89.5
- C-C: [CH2]C(C)OC(=O)CC=O + [CH2]Cl, 89.8
- C-H: CC(CCCl)OC(=O)C[C]=O + [H], 90.3
- C-C: [CH3] + O=CCC(=O)O[CH]CCCl, 91.1
- C-H: CC(CCCl)OC(=O)[CH]C=O + [H], 91.6
- C-O: C[CH]CCCl + [O]C(=O)CC=O, 93.1
- C-H: CC(C[CH]Cl)OC(=O)CC=O + [H], 97.9
- C-H: CC([CH]CCl)OC(=O)CC=O + [H], 99.7
- C-H: C[C](CCCl)OC(=O)CC=O + [H], 99.8
- C-O: CC([O])CCCl + O=[C]CC=O, 100.9
- C-H: [CH2]C(CCCl)OC(=O)CC=O + [H], 103.1

**CC(CCCl)OC(=O)C[N+](=O)[O-]**

- C-N: [CH2]C(=O)OC(C)CCCl + O=[N+][O-], 51.9
- C-Cl: [CH2]CC(C)OC(=O)C[N+](=O)[O-] + [Cl], 84.9
- C-C: CC(CCCl)O[C]=O + [CH2][N+](=O)[O-], 87.6
- C-C: [CH2]C(C)OC(=O)C[N+](=O)[O-] + [CH2]Cl, 89.4
- C-C: C[CH]OC(=O)C[N+](=O)[O-] + [CH2]CCl, 89.6
- C-C: [CH3] + O=C(C[N+](=O)[O-])O[CH]CCCl, 90.9
- C-O: C[CH]CCCl + [O]C(=O)C[N+](=O)[O-], 94.9
- C-H: CC(C[CH]Cl)OC(=O)C[N+](=O)[O-] + [H], 97.8
- C-H: CC(CCCl)OC(=O)[CH][N+](=O)[O-] + [H], 99.8
- C-H: CC([CH]CCl)OC(=O)C[N+](=O)[O-] + [H], 100.1
- C-H: C[C](CCCl)OC(=O)C[N+](=O)[O-] + [H], 100.2
- C-O: CC([O])CCCl + O=[C]C[N+](=O)[O-], 100.9
- C-H: [CH2]C(CCCl)OC(=O)C[N+](=O)[O-] + [H], 101.9